## Computed bond lengths and angles (isolated molecules, atoms numbered as in the SMILES, hydrogens last)

### C#CCC(C)(C)[N@]1C[C@H]1C(N)=O

{"bond": "C1#C2", "length_angstrom": 1.205}
{"bond": "C2-C3", "length_angstrom": 1.461}
{"bond": "C3-C4", "length_angstrom": 1.538}
{"bond": "C4-C5", "length_angstrom": 1.526}
{"bond": "C4-C6", "length_angstrom": 1.522}
{"bond": "C4-N7", "length_angstrom": 1.474}
{"bond": "N7-C8", "length_angstrom": 1.453}
{"bond": "C8-C9", "length_angstrom": 1.491}
{"bond": "C9-C10", "length_angstrom": 1.498}
{"bond": "C10-N11", "length_angstrom": 1.356}
{"bond": "C10=O12", "length_angstrom": 1.217}
{"bond": "C9-N7", "length_angstrom": 1.456}

{"angle": "C1-C2-C3", "value_degrees": 177.8}
{"angle": "C2-C3-C4", "value_degrees": 113.0}
{"angle": "C3-C4-C5", "value_degrees": 109.7}
{"angle": "C3-C4-C6", "value_degrees": 108.8}
{"angle": "C3-C4-N7", "value_degrees": 105.9}
{"angle": "C5-C4-C6", "value_degrees": 110.1}
{"angle": "C5-C4-N7", "value_degrees": 115.6}
{"angle": "C6-C4-N7", "value_degrees": 106.5}
{"angle": "C4-N7-C8", "value_degrees": 120.0}
{"angle": "C4-N7-C9", "value_degrees": 120.1}
{"angle": "C8-N7-C9", "value_degrees": 61.6}
{"angle": "N7-C8-C9", "value_degrees": 59.3}
{"angle": "C8-C9-C10", "value_degrees": 121.6}
{"angle": "C8-C9-N7", "value_degrees": 59.1}

### C#CCC(C)(C)[N@]1C[C@@H]1C(N)=O

{"bond": "C1#C2", "length_angstrom": 1.206}
{"bond": "C2-C3", "length_angstrom": 1.462}
{"bond": "C3-C4", "length_angstrom": 1.540}
{"bond": "C4-C5", "length_angstrom": 1.526}
{"bond": "C4-C6", "length_angstrom": 1.526}
{"bond": "C4-N7", "length_angstrom": 1.479}
{"bond": "N7-C8", "length_angstrom": 1.448}
{"bond": "C8-C9", "length_angstrom": 1.485}
{"bond": "C9-C10", "length_angstrom": 1.503}
{"bond": "C10-N11", "length_angstrom": 1.362}
{"bond": "C10=O12", "length_angstrom": 1.218}
{"bond": "C9-N7", "length_angstrom": 1.464}

{"angle": "C1-C2-C3", "value_degrees": 179.0}
{"angle": "C2-C3-C4", "value_degrees": 114.3}
{"angle": "C3-C4-C5", "value_degrees": 109.4}
{"angle": "C3-C4-C6", "value_degrees": 108.7}
{"angle": "C3-C4-N7", "value_degrees": 109.7}
{"angle": "C5-C4-C6", "value_degrees": 109.3}
{"angle": "C5-C4-N7", "value_degrees": 104.5}
{"angle": "C6-C4-N7", "value_degrees": 115.2}
{"angle": "C4-N7-C8", "value_degrees": 123.2}
{"angle": "C4-N7-C9", "value_degrees": 125.1}
{"angle": "C8-N7-C9", "value_degrees": 61.3}
{"angle": "N7-C8-C9", "value_degrees": 59.9}
{"angle": "C8-C9-C10", "value_degrees": 118.1}
{"angle": "C8-C9-N7", "value_degrees": 58.8}

### CC(=O)O/N=C/CC#N

{"bond": "C1-C2", "length_angstrom": 1.499}
{"bond": "C2=O3", "length_angstrom": 1.191}
{"bond": "C2-O4", "length_angstrom": 1.380}
{"bond": "O4-N5", "length_angstrom": 1.406}
{"bond": "N5=C6", "length_angstrom": 1.271}
{"bond": "C6-C7", "length_angstrom": 1.499}
{"bond": "C7-C8", "length_angstrom": 1.464}
{"bond": "C8#N9", "length_angstrom": 1.155}

{"angle": "C1-C2-O3", "value_degrees": 127.1}
{"angle": "C1-C2-O4", "value_degrees": 108.4}
{"angle": "O3-C2-O4", "value_degrees": 124.5}
{"angle": "C2-O4-N5", "value_degrees": 112.4}
{"angle": "O4-N5-C6", "value_degrees": 109.1}
{"angle": "N5-C6-C7", "value_degrees": 117.3}
{"angle": "C6-C7-C8", "value_degrees": 111.2}
{"angle": "C7-C8-N9", "value_degrees": 178.8}

### CC(=O)O/N=C\CC#N

{"bond": "C1-C2", "length_angstrom": 1.496}
{"bond": "C2=O3", "length_angstrom": 1.193}
{"bond": "C2-O4", "length_angstrom": 1.383}
{"bond": "O4-N5", "length_angstrom": 1.406}
{"bond": "N5=C6", "length_angstrom": 1.274}
{"bond": "C6-C7", "length_angstrom": 1.504}
{"bond": "C7-C8", "length_angstrom": 1.461}
{"bond": "C8#N9", "length_angstrom": 1.155}

{"angle": "C1-C2-O3", "value_degrees": 126.1}
{"angle": "C1-C2-O4", "value_degrees": 117.7}
{"angle": "O3-C2-O4", "value_degrees": 116.3}
{"angle": "C2-O4-N5", "value_degrees": 113.9}
{"angle": "O4-N5-C6", "value_degrees": 109.4}
{"angle": "N5-C6-C7", "value_degrees": 124.6}
{"angle": "C6-C7-C8", "value_degrees": 111.6}
{"angle": "C7-C8-N9", "value_degrees": 178.7}

### CC(=O)[C@H]1[C@H](C(N)=O)[C@H](C)CC[C@H]1NN

{"bond": "C1-C2", "length_angstrom": 1.500}
{"bond": "C2=O3", "length_angstrom": 1.217}
{"bond": "C2-C4", "length_angstrom": 1.518}
{"bond": "C4-C5", "length_angstrom": 1.527}
{"bond": "C5-C6", "length_angstrom": 1.517}
{"bond": "C6-N7", "length_angstrom": 1.360}
{"bond": "C6=O8", "length_angstrom": 1.219}
{"bond": "C5-C9", "length_angstrom": 1.546}
{"bond": "C9-C10", "length_angstrom": 1.527}
{"bond": "C9-C11", "length_angstrom": 1.532}
{"bond": "C11-C12", "length_angstrom": 1.526}
{"bond": "C12-C13", "length_angstrom": 1.526}
{"bond": "C13-N14", "length_angstrom": 1.460}
{"bond": "N14-N15", "length_angstrom": 1.431}
{"bond": "C13-C4", "length_angstrom": 1.539}

{"angle": "C1-C2-O3", "value_degrees": 122.2}
{"angle": "C1-C2-C4", "value_degrees": 116.8}
{"angle": "O3-C2-C4", "value_degrees": 120.9}
{"angle": "C2-C4-C5", "value_degrees": 111.8}
{"angle": "C2-C4-C13", "value_degrees": 110.4}
{"angle": "C5-C4-C13", "value_degrees": 110.8}
{"angle": "C4-C5-C6", "value_degrees": 109.4}
{"angle": "C4-C5-C9", "value_degrees": 111.2}
{"angle": "C6-C5-C9", "value_degrees": 111.0}
{"angle": "C5-C6-N7", "value_degrees": 115.3}
{"angle": "C5-C6-O8", "value_degrees": 122.7}
{"angle": "N7-C6-O8", "value_degrees": 121.9}
{"angle": "C5-C9-C10", "value_degrees": 112.8}
{"angle": "C5-C9-C11", "value_degrees": 109.4}